Isomers of C16H21NO5S, computed (gas phase, 298.15 K, from a machine-learned potential, ±4 kJ/mol)

isomer: relative enthalpy (kJ/mol)
CC[C@@H]1[C@H](OC(=O)c2ccccn2)[C@@H](S(C)(=O)=O)C[C@H]1C(C)=O: 23.9
COC(=O)[C@@]1(C)C[C@@H]([C@](S)(CNO)c2cccc(C=O)c2)CO1: 226.6
CCO[C@@H]1SCC[C@@]1(C(=O)Oc1ccno1)C(=O)[C@H]1CC1(C)C: 265.2
O=C(O)c1cccc(S(=O)(=O)N[C@@H]2CCC[C@H]3OCCC[C@@H]23)c1: 0.0